Computed electron affinities of radicals (isolated molecules, 298.15 K, ±0.018 eV)

| radical | anion | electron affinity (eV) |
| --- | --- | --- |
| CC(=S)CC[O] | CC(=S)CC[O-] | 2.555 |
| CC(=S)C[O] | CC(=S)C[O-] | 2.447 |